## Reaction energies (computed, isolated molecules, 298.15 K, ±0.9 kcal/mol)

reaction: type; ΔH (kcal/mol); Gibbs energy of reaction (kcal/mol); log10 K
COCC(OC)(OC)c1ccc(N)cc1 + chlorine (ClCl) → COCC(OC)(OCCl)c1ccc(N)cc1 + hydrogen chloride (Cl): chlorination of a saturated carbon; -31.1; -30.1; 22.1
COCC(=O)ON=Cc1ccc(OC)cc1 + nitric acid (O[N+](=O)[O-]) → COCC(=O)ON=Cc1ccc(OC)cc1[N+](=O)[O-] + water (O): nitration of the aromatic ring with nitric acid; -25.7; -24.5; 17.9